# Calculated heats of reaction (gas phase, 298.15 K, ±0.6 to 1.1 kcal/mol)

| reaction | type | ΔH (kcal/mol) |
| --- | --- | --- |
| NCC1CCC2CCC12 + hydrogen ([H][H]) -> NCC1CCCCCC1 | opening of the four-membered ring with hydrogen | -29.7 |
| NCC1CCCC(OC(=O)c2nccc3cnccc23)C1 + chlorine (ClCl) -> NCC1CC(Cl)CC(OC(=O)c2nccc3cnccc23)C1 + hydrogen chloride (Cl) | chlorination of a saturated carbon | -31.2 |